Conformers (calculated, gas phase, atoms numbered as in the SMILES, hydrogens last, ±0.004 eV):

**CC(C)/C=C\c1cccc(CC(=O)O)c1**

| conformer | shape | relative energy (eV) |
| --- | --- | --- |
| 1 | C1-C2-C4-C5 -127°; C4-C5-C6-C7 139°; C9-C10-C11-C12 -121°; C10-C11-C12-O13 -15°; C11-C12-O14-H30 178° | 0.000 |
| 2 | C1-C2-C4-C5 114°; C4-C5-C6-C7 138°; C9-C10-C11-C12 -96°; C10-C11-C12-O13 104°; C11-C12-O14-H30 177° | 0.010 |
| 3 | C1-C2-C4-C5 -129°; C4-C5-C6-C7 142°; C9-C10-C11-C12 109°; C10-C11-C12-O13 94°; C11-C12-O14-H30 177° | 0.019 |
| 4 | C1-C2-C4-C5 110°; C4-C5-C6-C7 141°; C9-C10-C11-C12 97°; C10-C11-C12-O13 98°; C11-C12-O14-H30 177° | 0.022 |
| 5 | C1-C2-C4-C5 -126°; C4-C5-C6-C7 -43°; C9-C10-C11-C12 104°; C10-C11-C12-O13 96°; C11-C12-O14-H30 177° | 0.028 |

**NC(=O)[C@@H](N)C(=O)NCOc1ccccc1**

| conformer | shape | relative energy (eV) |
| --- | --- | --- |
| 1 | H17-N1-C2-O3 -9°; N1-C2-C4-N5 -174°; C2-C4-N5-H20 -7°; C2-C4-C6-O7 65°; C4-C6-N8-C9 176°; hydrogen bond N1-H···O7 2.04 Å; hydrogen bond N5-H···O3 2.06 Å; hydrogen bond N8-H···N5 2.10 Å | 0.000 |
| 2 | H17-N1-C2-O3 180°; N1-C2-C4-N5 -5°; C2-C4-N5-H20 -111°; C2-C4-C6-O7 -135°; C4-C6-N8-C9 179°; hydrogen bond N5-H···O7 2.06 Å; hydrogen bond N8-H···O3 1.98 Å | 0.011 |
| 3 | H17-N1-C2-O3 -8°; N1-C2-C4-N5 -174°; C2-C4-N5-H20 -127°; C2-C4-C6-O7 63°; C4-C6-N8-C9 -173°; hydrogen bond N1-H···O7 2.02 Å; hydrogen bond N5-H···O3 2.07 Å; hydrogen bond N8-H···N5 2.09 Å | 0.052 |
| 4 | H17-N1-C2-O3 -180°; N1-C2-C4-N5 -6°; C2-C4-N5-H20 134°; C2-C4-C6-O7 -137°; C4-C6-N8-C9 176°; hydrogen bond N5-H···O7 2.07 Å; hydrogen bond N8-H···O3 1.97 Å | 0.069 |

**C=C[C@@H](O/C=C/C(=C)C)C(N)=O**

| conformer | shape | relative energy (eV) |
| --- | --- | --- |
| 1 | C1-C2-C3-O4 133°; C2-C3-O4-C5 -166°; C3-O4-C5-C6 -6°; C5-C6-C7-C8 179°; C2-C3-C10-N11 -86° | 0.000 |
| 2 | C1-C2-C3-O4 126°; C2-C3-O4-C5 -67°; C3-O4-C5-C6 177°; C5-C6-C7-C8 180°; C2-C3-C10-N11 -109° | 0.038 |
| 3 | C1-C2-C3-O4 -140°; C2-C3-O4-C5 -161°; C3-O4-C5-C6 -171°; C5-C6-C7-C8 179°; C2-C3-C10-N11 -99° | 0.045 |
| 4 | C1-C2-C3-O4 4°; C2-C3-O4-C5 -164°; C3-O4-C5-C6 -5°; C5-C6-C7-C8 41°; C2-C3-C10-N11 -95° | 0.084 |
| 5 | C1-C2-C3-O4 19°; C2-C3-O4-C5 66°; C3-O4-C5-C6 3°; C5-C6-C7-C8 180°; C2-C3-C10-N11 -164° | 0.096 |

**C=C[C@@H](O/C=C\C(=C)C)C(N)=O**

| conformer | shape | relative energy (eV) |
| --- | --- | --- |
| 1 | C1-C2-C3-O4 127°; C2-C3-O4-C5 -69°; C3-O4-C5-C6 178°; C5-C6-C7-C8 -179°; C2-C3-C10-N11 -109° | 0.000 |
| 2 | C1-C2-C3-O4 133°; C2-C3-O4-C5 -165°; C3-O4-C5-C6 -170°; C5-C6-C7-C8 180°; C2-C3-C10-N11 -96° | 0.029 |
| 3 | C1-C2-C3-O4 -140°; C2-C3-O4-C5 -76°; C3-O4-C5-C6 166°; C5-C6-C7-C8 -179°; C2-C3-C10-N11 -106° | 0.038 |
| 4 | C1-C2-C3-O4 16°; C2-C3-O4-C5 63°; C3-O4-C5-C6 174°; C5-C6-C7-C8 -179°; C2-C3-C10-N11 -148° | 0.043 |

**O=S(=O)(N[C@@H]1CC[C@@]2(CO)[C@H]3NCOCC[C@@]32C1)[C@@H]1C[C@H]1/C=N/O**

| conformer | shape | relative energy (eV) |
| --- | --- | --- |
| 1 | O1-S2-N4-C5 -175°; S2-N4-C5-C6 -90°; C7-C8-C9-O10 -70°; C8-C9-O10-H33 102°; O1-S2-C19-C20 23°; hydrogen bond N4-H···O10 2.11 Å; hydrogen bond O10-H···N23 2.00 Å | 0.000 |
| 2 | O1-S2-N4-C5 161°; S2-N4-C5-C6 -123°; C7-C8-C9-O10 -67°; C8-C9-O10-H33 177°; O1-S2-C19-C20 -93°; hydrogen bond N4-H···O10 2.04 Å | 0.015 |
| 3 | O1-S2-N4-C5 -13°; S2-N4-C5-C6 -161°; C7-C8-C9-O10 -66°; C8-C9-O10-H33 180°; O1-S2-C19-C20 -94°; hydrogen bond N4-H···O10 2.05 Å | 0.036 |
| 4 | O1-S2-N4-C5 28°; S2-N4-C5-C6 -97°; C7-C8-C9-O10 59°; C8-C9-O10-H33 53°; O1-S2-C19-C20 47°; hydrogen bond O24-H···O14 1.96 Å | 0.160 |
| 5 | O1-S2-N4-C5 4°; S2-N4-C5-C6 -76°; C7-C8-C9-O10 72°; C8-C9-O10-H33 -65°; O1-S2-C19-C20 161° | 0.269 |

**O=S(=O)(N[C@@H]1CC[C@]2(CO)[C@@H]3NCOCC[C@]32C1)[C@H]1C[C@@H]1/C=N\O**

| conformer | shape | relative energy (eV) |
| --- | --- | --- |
| 1 | O1-S2-N4-C5 180°; S2-N4-C5-C6 -142°; C7-C8-C9-O10 -67°; C8-C9-O10-H33 175°; O1-S2-C19-C20 -26° | 0.000 |
| 2 | O1-S2-N4-C5 22°; S2-N4-C5-C6 -85°; C7-C8-C9-O10 68°; C8-C9-O10-H33 58°; O1-S2-C19-C20 94° | 0.110 |
| 3 | O1-S2-N4-C5 -144°; S2-N4-C5-C6 -157°; C7-C8-C9-O10 68°; C8-C9-O10-H33 59°; O1-S2-C19-C20 -142° | 0.114 |
| 4 | O1-S2-N4-C5 10°; S2-N4-C5-C6 -83°; C7-C8-C9-O10 -61°; C8-C9-O10-H33 -60°; O1-S2-C19-C20 -156° | 0.194 |